**Conformers of CCN1CNCC[C@@H](OC(=O)c2cnnnc2N(C)C)C1 (computed, gas phase, atoms numbered as in the SMILES, hydrogens last, machine-learned potential, ±0.1 kcal/mol)**

conformer: shape | relative energy (kcal/mol)
1: C1-C2-N3-C4 -69°; C7-C8-O9-C10 -78°; C8-O9-C10-O11 -4°; O9-C10-C12-C13 -30°; N16-C17-N18-C19 157° | 0.00
2: C1-C2-N3-C4 162°; C7-C8-O9-C10 -154°; C8-O9-C10-O11 4°; O9-C10-C12-C13 33°; N16-C17-N18-C19 -158° | 1.07
3: C1-C2-N3-C4 -63°; C7-C8-O9-C10 -162°; C8-O9-C10-O11 1°; O9-C10-C12-C13 137°; N16-C17-N18-C19 155° | 1.16
4: C1-C2-N3-C4 62°; C7-C8-O9-C10 -78°; C8-O9-C10-O11 -1°; O9-C10-C12-C13 -136°; N16-C17-N18-C19 6° | 1.27
5: C1-C2-N3-C4 -67°; C7-C8-O9-C10 -75°; C8-O9-C10-O11 -3°; O9-C10-C12-C13 -33°; N16-C17-N18-C19 158° | 1.46